Computed proton affinities (isolated molecules, 298.15 K, ±0.02 eV)

**NCCCCCCF**

ion formed: atom; proton affinity (eV)
[NH3+]CCCCCCF: N; 9.916

**C1Cc2nonc2CS1**

C1Cc2[nH+]onc2CS1: N; 8.464
C1Cc2no[nH+]c2CS1: N; 8.439
C1Cc2nonc2C[SH+]1: S; 8.136

**C=Cc1ncc(C)cn1**

C=Cc1ncc(C)c[nH+]1: N; 9.602